Effects of one substituent, computed (gas phase, 298.15 K, from a machine-learned potential, ±0.5 kcal/mol):

Bond dissociation enthalpy

| substituent | molecule | product | bond dissociation enthalpy (kcal/mol) |
| --- | --- | --- | --- |
| chloro | CC(C=[N+]=[N-])CCl | [CH3] + [N-]=[N+]=C[CH]CCl | 65.4 |
| formyl | CC(C=[N+]=[N-])CC=O | [CH3] + [N-]=[N+]=C[CH]CC=O | 64.6 |
| cyclopropyl | CC(C=[N+]=[N-])CC1CC1 | [CH3] + [N-]=[N+]=C[CH]CC1CC1 | 63.6 |
| methylsulfonyl | CC(C=[N+]=[N-])CS(C)(=O)=O | [CH3] + CS(=O)(=O)C[CH]C=[N+]=[N-] | 62.5 |
| methoxycarbonyl | COC(=O)CC(C)C=[N+]=[N-] | COC(=O)C[CH]C=[N+]=[N-] + [CH3] | 61.7 |
| aminomethyl | CC(C=[N+]=[N-])CCN | [CH3] + [N-]=[N+]=C[CH]CCN | 63.1 |
| H | CC(C)C=[N+]=[N-] | [CH3] + C[CH]C=[N+]=[N-] | 62.7 |

| substituent | molecule | product | bond dissociation enthalpy (kcal/mol) |
| --- | --- | --- | --- |
| chloro | NC(CCl)CC(=O)O | [NH2] + O=C(O)C[CH]CCl | 87.1 |
| mercapto | NC(CS)CC(=O)O | [NH2] + O=C(O)C[CH]CS | 87.6 |
| hydroxymethyl | NC(CCO)CC(=O)O | [NH2] + O=C(O)C[CH]CCO | 86.4 |
| trimethylsilyl | C[Si](C)(C)CC(N)CC(=O)O | C[Si](C)(C)C[CH]CC(=O)O + [NH2] | 85.5 |
| isopropyl | CC(C)CC(N)CC(=O)O | CC(C)C[CH]CC(=O)O + [NH2] | 87.2 |
| acetamido | CC(=O)NCC(N)CC(=O)O | CC(=O)NC[CH]CC(=O)O + [NH2] | 88.8 |
| difluoromethyl | NC(CC(=O)O)CC(F)F | [NH2] + O=C(O)C[CH]CC(F)F | 86.8 |
| carbamoyl | NC(=O)CC(N)CC(=O)O | NC(=O)C[CH]CC(=O)O + [NH2] | 88.0 |
| acetyl | CC(=O)CC(N)CC(=O)O | CC(=O)C[CH]CC(=O)O + [NH2] | 88.9 |
| ethynyl | C#CCC(N)CC(=O)O | C#CC[CH]CC(=O)O + [NH2] | 88.9 |
| carboxy | NC(CC(=O)O)CC(=O)O | [NH2] + O=C(O)C[CH]CC(=O)O | 88.5 |
| H | CC(N)CC(=O)O | C[CH]CC(=O)O + [NH2] | 87.6 |

Imine formation with methylamine with CN

| substituent | molecule | product | reaction enthalpy (kcal/mol) |
| --- | --- | --- | --- |
| H | O=CCOc1ccccc1 | CN=CCOc1ccccc1 + O | -6.2 |
| fluoromethyl | O=C(CF)COc1ccccc1 | CN=C(CF)COc1ccccc1 + O | -2.2 |
| phenyl | O=C(COc1ccccc1)c1ccccc1 | CN=C(COc1ccccc1)c1ccccc1 + O | -1.3 |
| trifluoromethyl | O=C(COc1ccccc1)C(F)(F)F | CN=C(COc1ccccc1)C(F)(F)F + O | -5.5 |
| vinyl | C=CC(=O)COc1ccccc1 | C=CC(COc1ccccc1)=NC + O | -1.9 |
| carboxy | O=C(O)C(=O)COc1ccccc1 | CN=C(COc1ccccc1)C(=O)O + O | -7.0 |